Relaxed molecules, computed positions (Å). Atoms in the order of the SMILES, hydrogens last

atom	x (Å)	y (Å)	z (Å)
N1	-0.373	-2.726	1.212
C2	0.967	-2.192	0.985
C3	0.932	-0.677	1.011
C4	0.154	-0.073	-0.127
O5	-0.310	-0.781	-1.029
C6	-0.025	1.368	-0.144
C7	-0.705	1.960	-1.154
O8	-1.250	1.319	-2.182
C9	-0.919	3.436	-1.214
O10	-0.496	4.200	-0.383
H11	-0.327	-3.722	1.382
H12	-0.927	-2.597	0.375
H13	1.414	-2.524	0.043
H14	1.612	-2.534	1.794
H15	0.489	-0.325	1.946
H16	1.944	-0.261	0.967
H17	0.374	1.992	0.641
H18	-1.050	0.362	-2.036
H19	-1.500	3.774	-2.088

Bonds of each atom but hydrogen, with their lengths:
N1: C2 1.460, H11 1.011, H12 1.012
C2: N1 1.460, C3 1.516, H13 1.094, H14 1.090
C3: C2 1.516, C4 1.505, H15 1.093, H16 1.095
C4: C3 1.505, O5 1.237, C6 1.452
O5: C4 1.237
C6: C4 1.452, C7 1.354, H17 1.079
C7: C6 1.354, O8 1.328, C9 1.493
O8: C7 1.328, H18 0.989
C9: C7 1.493, O10 1.205, H19 1.103
O10: C9 1.205

Double bonds: C4=O5, C6=C7, C9=O10

SMILES: NCCC(=O)/C=C(\O)C=O


atom	x (Å)	y (Å)	z (Å)
C1	-0.547	3.802	-0.442
O2	0.234	3.509	0.695
C3	-0.209	2.358	1.358
N4	-0.011	1.185	0.535
C5	-0.217	0.054	1.061
C6	-0.034	-1.252	0.340
C7	0.451	-1.226	-1.116
C8	1.829	-0.579	-1.235
C9	0.558	-2.687	-1.557
C10	-0.552	-0.516	-2.023
O11	-0.644	-0.001	2.362
C12	-0.788	-1.254	3.018
H13	-0.159	4.722	-0.868
H14	-1.597	3.948	-0.163
H15	-0.486	3.002	-1.181
H16	-1.272	2.456	1.615
H17	0.370	2.296	2.279
H18	0.667	-1.860	0.922
H19	-0.987	-1.789	0.373
H20	2.549	-1.085	-0.588
H21	1.795	0.472	-0.962
H22	2.188	-0.664	-2.262
H23	0.896	-2.746	-2.592
H24	-0.408	-3.192	-1.490
H25	1.272	-3.233	-0.938
H26	-0.641	0.534	-1.758
H27	-0.226	-0.590	-3.062
H28	-1.537	-0.980	-1.949
H29	-1.151	-1.021	4.012
H30	0.166	-1.774	3.098
H31	-1.511	-1.893	2.513

Bonds of each atom but hydrogen, with their lengths:
C1: O2 1.410, H13 1.086, H14 1.096, H15 1.091
O2: C1 1.410, C3 1.400
C3: O2 1.400, N4 1.447, H16 1.098, H17 1.090
N4: C3 1.447, C5 1.264
C5: N4 1.264, C6 1.503, O11 1.370
C6: C5 1.503, C7 1.535, H18 1.095, H19 1.094
C7: C6 1.535, C8 1.527, C9 1.530, C10 1.527
C8: C7 1.527, H20 1.092, H21 1.086, H22 1.091
C9: C7 1.530, H23 1.090, H24 1.092, H25 1.091
C10: C7 1.527, H26 1.087, H27 1.091, H28 1.091
O11: C5 1.370, C12 1.422
C12: O11 1.422, H29 1.084, H30 1.089, H31 1.089

Double bond: N4=C5

SMILES: COC/N=C(/CC(C)(C)C)OC


atom	x (Å)	y (Å)	z (Å)
C1	4.265	-0.665	0.797
C2	2.956	0.004	0.490
C3	2.530	0.165	-0.831
C4	1.333	0.802	-1.124
C5	0.524	1.301	-0.102
C6	-0.795	1.952	-0.436
C7	-1.764	0.923	-0.966
O8	-2.143	0.961	-2.140
C9	-2.211	-0.120	-0.057
C10	-3.076	-1.061	-0.492
O11	-3.561	-1.134	-1.723
C12	-3.605	-2.171	0.376
F13	-4.921	-1.963	0.618
F14	-2.967	-2.190	1.567
C15	0.941	1.139	1.215
C16	2.144	0.500	1.506
H17	4.413	-1.544	0.172
H18	5.099	0.012	0.615
H19	4.310	-0.976	1.839
H20	3.144	-0.216	-1.637
H21	1.019	0.913	-2.154
H22	-1.220	2.406	0.460
H23	-0.677	2.719	-1.200
H24	-1.853	-0.152	0.958
H25	-3.163	-0.369	-2.210
H26	-3.495	-3.143	-0.101
H27	0.327	1.518	2.022
H28	2.449	0.384	2.537

Bonds of each atom but hydrogen, with their lengths:
C1: C2 1.502, H17 1.089, H18 1.089, H19 1.088
C2: C1 1.502, C3 1.397, C16 1.392
C3: C2 1.397, C4 1.387, H20 1.082
C4: C3 1.387, C5 1.396, H21 1.083
C5: C4 1.396, C6 1.508, C15 1.391
C6: C5 1.508, C7 1.510, H22 1.091, H23 1.089
C7: C6 1.510, O8 1.234, C9 1.454
O8: C7 1.234
C9: C7 1.454, C10 1.350, H24 1.077
C10: C9 1.350, O11 1.325, C12 1.505
O11: C10 1.325, H25 0.990
C12: C10 1.505, F13 1.354, F14 1.351, H26 1.088
F13: C12 1.354
F14: C12 1.351
C15: C5 1.391, C16 1.393, H27 1.083
C16: C2 1.392, C15 1.393, H28 1.081

Double bonds: C7=O8, C9=C10
Aromatic bonds: C2:C3, C2:C16, C3:C4, C4:C5, C5:C15, C15:C16

SMILES: Cc1ccc(CC(=O)/C=C(\O)C(F)F)cc1


atom	x (Å)	y (Å)	z (Å)
C1	1.355	0.117	2.058
S2	0.741	1.764	1.660
C3	1.055	1.819	-0.122
C4	-0.002	1.056	-0.867
O5	-1.003	1.531	-1.338
O6	0.296	-0.259	-0.908
C7	-0.728	-1.098	-1.456
C8	-1.784	-1.393	-0.428
F9	-1.227	-2.122	0.614
H10	0.759	-0.657	1.583
H11	1.276	0.024	3.138
H12	2.399	0.022	1.767
H13	0.997	2.864	-0.412
H14	2.047	1.424	-0.331
H15	-0.221	-2.011	-1.753
H16	-1.180	-0.616	-2.321
H17	-2.197	-0.475	-0.014
H18	-2.579	-1.991	-0.872

Bonds of each atom but hydrogen, with their lengths:
C1: S2 1.802, H10 1.086, H11 1.087, H12 1.088
S2: C1 1.802, C3 1.810
C3: S2 1.810, C4 1.501, H13 1.086, H14 1.088
C4: C3 1.501, O5 1.204, O6 1.349
O5: C4 1.204
O6: C4 1.349, C7 1.433
C7: O6 1.433, C8 1.503, H15 1.086, H16 1.089
C8: C7 1.503, F9 1.388, H17 1.088, H18 1.089
F9: C8 1.388

Double bond: C4=O5

SMILES: CSCC(=O)OCCF


atom	x (Å)	y (Å)	z (Å)
C1	1.528	2.462	-2.561
C2	1.406	2.600	-1.367
C3	1.326	2.859	0.028
C4	0.702	2.134	0.974
C5	-0.067	0.875	0.829
O6	-0.564	0.390	1.831
C7	-0.236	0.217	-0.518
C8	-1.016	-1.075	-0.387
C9	-0.241	-2.121	0.392
C10	-1.055	-3.152	1.123
O11	0.971	-2.123	0.406
H12	1.626	2.318	-3.609
H13	1.840	3.757	0.349
H14	0.745	2.484	1.996
H15	0.753	0.027	-0.936
H16	-0.728	0.917	-1.194
H17	-1.979	-0.908	0.093
H18	-1.215	-1.497	-1.376
H19	-1.837	-3.551	0.477
H20	-1.543	-2.661	1.965
H21	-0.415	-3.951	1.484

Bonds of each atom but hydrogen, with their lengths:
C1: C2 1.208, H12 1.062
C2: C1 1.208, C3 1.421
C3: C2 1.421, C4 1.345, H13 1.083
C4: C3 1.345, C5 1.482, H14 1.081
C5: C4 1.482, O6 1.219, C7 1.509
O6: C5 1.219
C7: C5 1.509, C8 1.515, H15 1.090, H16 1.090
C8: C7 1.515, C9 1.517, H17 1.089, H18 1.094
C9: C8 1.517, C10 1.503, O11 1.212
C10: C9 1.503, H19 1.090, H20 1.090, H21 1.086
O11: C9 1.212

Double bonds: C3=C4, C5=O6, C9=O11
Triple bond: C1#C2

SMILES: C#C/C=C\C(=O)CCC(C)=O


atom	x (Å)	y (Å)	z (Å)
O1	-2.711	-0.480	-0.388
C2	-1.601	-0.103	-0.148
N3	-1.064	1.129	-0.491
C4	0.265	1.300	-0.178
O5	0.932	2.275	-0.370
C6	0.746	-0.021	0.442
N7	1.661	-0.656	-0.560
O8	1.125	-1.084	-1.573
O9	2.847	-0.684	-0.303
C10	-0.516	-0.857	0.620
Cl11	-0.987	-0.923	2.328
H12	-1.600	1.835	-0.973
H13	1.321	0.143	1.346
H14	-0.420	-1.871	0.248

Bonds of each atom but hydrogen, with their lengths:
O1: C2 1.197
C2: O1 1.197, N3 1.387, C10 1.528
N3: C2 1.387, C4 1.376, H12 1.009
C4: N3 1.376, O5 1.197, C6 1.536
O5: C4 1.197
C6: C4 1.536, N7 1.498, C10 1.524, H13 1.084
N7: C6 1.498, O8 1.223, O9 1.214
O8: N7 1.223
O9: N7 1.214
C10: C2 1.528, C6 1.524, Cl11 1.773, H14 1.084
Cl11: C10 1.773

Double bonds: O1=C2, C4=O5, N7=O8

SMILES: O=C1NC(=O)[C@H]([N+](=O)[O-])[C@H]1Cl